## Geometry of CN(C)c1ccc2cccc(C(F)(F)F)c2c1, C13H12F3N (calculated, gas phase, Å, at the energy minimum)

29
CN(C)c1ccc2cccc(C(F)(F)F)c2c1 C13H12F3N
C -3.494 0.853 1.015
H 3.334 -3.002 -2.029
F 1.759 2.228 -1.525
C 0.565 -1.782 -0.472
C 2.604 1.421 -0.863
H 3.965 -0.612 -1.898
N -2.088 0.942 1.379
C 2.175 -0.017 -0.921
H -2.378 2.842 2.139
C -1.209 0.075 0.723
F 2.662 1.882 0.397
C 0.913 -0.410 -0.384
H -1.593 2.839 0.551
C -1.658 2.318 1.515
H -3.821 -0.179 0.966
C 3.016 -0.936 -1.499
H 1.160 -3.747 -1.116
H -0.686 2.361 2.001
C 1.451 -2.706 -1.068
H 0.265 1.541 0.260
H -4.087 1.361 1.773
C -0.684 -2.196 0.057
H -3.690 1.324 0.044
F 3.813 1.613 -1.397
C 2.657 -2.295 -1.574
C -1.541 -1.308 0.637
H -2.464 -1.666 1.066
H -0.945 -3.246 0.010
C 0.002 0.499 0.211

Rotational constants (GHz): 0.689, 0.375, 0.257